Isomers (calculated, gas phase, 298.15 K)

C11H7F3O (±1 kJ/mol):

isomer: ΔH relative to the lowest isomer listed (kJ/mol)
- O=C=C/C=C/c1ccc(C(F)(F)F)cc1: 0
- O=C=C/C=C\c1ccc(C(F)(F)F)cc1: 6

C12H12O2 (±3 kJ/mol):

- Cc1ccc(/C=C/C(=O)CC=O)cc1: 0
- C=C/C=C/C(=O)OCc1ccccc1: 8
- C=CCOC(=O)/C=C/c1ccccc1: 15
- COc1ccc(/C=C/C=C/C=O)cc1: 73
- O=C(/C=C/[C@H]1CO1)Cc1ccccc1: 113
- CC(=O)CC=C=COc1ccccc1: 145

C15H15ClN2O2S2 (±1.3 kJ/mol):

- Cl[C@]1(OCc2nccs2)CCO[C@H](/N=C/c2ccccc2)S1: 0
- Cl[C@]1(OCc2nccs2)CCO[C@@H](/N=C/c2ccccc2)S1: 8
- Cl[C@]1(OCc2nccs2)CCO[C@H](/N=C\c2ccccc2)S1: 16
- Cl[C@]1(OCc2nccs2)CCO[C@@H](/N=C\c2ccccc2)S1: 21